**Conformers, computed (gas phase, atoms numbered as in the SMILES, hydrogens last, machine-learned potential, ±0.1 kcal/mol)**

O[C@@H](CC[C@@H](c1ccncc1)c1nnon1)c1cnnnc1

conformer	shape	ΔE (kcal/mol)
1	H23-O1-C2-C3 172°; O1-C2-C3-C4 -63°; C2-C3-C4-C5 177°; C3-C4-C5-C6 60°; C4-C5-C6-C7 68°	0.00
2	H23-O1-C2-C3 177°; O1-C2-C3-C4 -64°; C2-C3-C4-C5 77°; C3-C4-C5-C6 59°; C4-C5-C6-C7 72°	0.07
3	H23-O1-C2-C3 172°; O1-C2-C3-C4 -178°; C2-C3-C4-C5 175°; C3-C4-C5-C6 173°; C4-C5-C6-C7 66°	0.60
4	H23-O1-C2-C3 67°; O1-C2-C3-C4 59°; C2-C3-C4-C5 179°; C3-C4-C5-C6 176°; C4-C5-C6-C7 62°	0.78
5	H23-O1-C2-C3 62°; O1-C2-C3-C4 43°; C2-C3-C4-C5 72°; C3-C4-C5-C6 55°; C4-C5-C6-C7 -130°	0.99

COc1ccc2ccoc2c1

conformer	shape	ΔE (kcal/mol)
1	C1-O2-C3-C4 -180°	0.00
2	C1-O2-C3-C4 0°	0.76

19
COc1ccc2ccoc2c1 conformer 1, 0.00 kcal/mol
C 0.2987 -3.2904 -0.2402
O -0.7101 -2.4670 0.3087
C -0.5103 -1.1235 0.2367
C -1.5370 -0.3413 0.8025
C -1.4700 1.0365 0.8022
C -0.3540 1.6568 0.2258
C 0.0966 3.0109 0.0275
C 1.2874 2.9149 -0.6019
O 1.6488 1.6111 -0.8307
C 0.6404 0.8516 -0.3215
C 0.6079 -0.5383 -0.3420
H -0.0326 -4.3120 -0.0884
H 1.2525 -3.1372 0.2680
H 0.4230 -3.1030 -1.3083
H -2.3789 -0.8594 1.2379
H -2.2668 1.6197 1.2412
H -0.3970 3.9227 0.3132
H 1.9885 3.6515 -0.9482
H 1.4129 -1.1035 -0.7827

19
COc1ccc2ccoc2c1 conformer 2, 0.76 kcal/mol
C 0.3360 -0.7325 -3.3241
O -0.3451 0.1866 -2.4944
C -0.1527 0.0774 -1.1506
C 0.6749 -0.8912 -0.5597
C 0.8293 -0.9466 0.8204
C 0.1506 -0.0273 1.6162
C 0.0373 0.2450 3.0278
C -0.8043 1.2943 3.1339
O -1.2520 1.7322 1.9125
C -0.6652 0.9204 0.9894
C -0.8423 1.0075 -0.3768
H 0.0660 -0.4704 -4.3416
H 0.0251 -1.7584 -3.1190
H 1.4175 -0.6501 -3.2038
H 1.2003 -1.6050 -1.1737
H 1.4703 -1.6979 1.2597
H 0.5139 -0.2691 3.8434
H -1.1818 1.8384 3.9799
H -1.4778 1.7467 -0.8395

C=Cc1cncc(N(C)C)c1

conformer	shape	ΔE (kcal/mol)
1	C1-C2-C3-C4 180°; C6-C7-N8-C9 20°	0.00
2	C1-C2-C3-C4 18°; C6-C7-N8-C9 -163°	0.45

CN(C)CC(=O)/N=C/c1ccc(C(F)(F)F)cc1

conformer	shape	ΔE (kcal/mol)
1	C1-N2-C4-C5 -67°; N2-C4-C5-O6 5°; C4-C5-N7-C8 140°; N7-C8-C9-C10 0°; C11-C12-C13-F14 -177°	0.00
2	C1-N2-C4-C5 -69°; N2-C4-C5-O6 -4°; C4-C5-N7-C8 -143°; N7-C8-C9-C10 -179°; C11-C12-C13-F14 -14°	0.33
3	C1-N2-C4-C5 -72°; N2-C4-C5-O6 117°; C4-C5-N7-C8 118°; N7-C8-C9-C10 0°; C11-C12-C13-F14 -169°	0.41
4	C1-N2-C4-C5 65°; N2-C4-C5-O6 -2°; C4-C5-N7-C8 -179°; N7-C8-C9-C10 180°; C11-C12-C13-F14 152°	0.74
5	C1-N2-C4-C5 74°; N2-C4-C5-O6 -165°; C4-C5-N7-C8 118°; N7-C8-C9-C10 -179°; C11-C12-C13-F14 51°	1.13

CN(C)CC(=O)/N=C\c1ccc(C(F)(F)F)cc1

conformer	shape	ΔE (kcal/mol)
1	C1-N2-C4-C5 158°; N2-C4-C5-O6 121°; C4-C5-N7-C8 97°; N7-C8-C9-C10 44°; C11-C12-C13-F14 -109°	0.00
2	C1-N2-C4-C5 63°; N2-C4-C5-O6 7°; C4-C5-N7-C8 86°; N7-C8-C9-C10 27°; C11-C12-C13-F14 97°	0.01
3	C1-N2-C4-C5 63°; N2-C4-C5-O6 8°; C4-C5-N7-C8 86°; N7-C8-C9-C10 28°; C11-C12-C13-F14 -2°	0.04
4	C1-N2-C4-C5 -78°; N2-C4-C5-O6 175°; C4-C5-N7-C8 -74°; N7-C8-C9-C10 150°; C11-C12-C13-F14 148°	0.05
5	C1-N2-C4-C5 -73°; N2-C4-C5-O6 6°; C4-C5-N7-C8 86°; N7-C8-C9-C10 20°; C11-C12-C13-F14 -135°	0.63

C=CCOC(=N)COC

conformer	shape	ΔE (kcal/mol)
1	C1-C2-C3-O4 125°; C2-C3-O4-C5 179°; C3-O4-C5-N6 0°; O4-C5-C7-O8 180°; C5-C7-O8-C9 179°; hydrogen bond N6-H···O8 2.22 Å	0.00
2	C1-C2-C3-O4 117°; C2-C3-O4-C5 79°; C3-O4-C5-N6 -1°; O4-C5-C7-O8 -180°; C5-C7-O8-C9 179°; hydrogen bond N6-H···O8 2.21 Å	0.00
3	C1-C2-C3-O4 1°; C2-C3-O4-C5 -179°; C3-O4-C5-N6 2°; O4-C5-C7-O8 -168°; C5-C7-O8-C9 81°	0.16
4	C1-C2-C3-O4 126°; C2-C3-O4-C5 179°; C3-O4-C5-N6 2°; O4-C5-C7-O8 -167°; C5-C7-O8-C9 81°	0.18
5	C1-C2-C3-O4 125°; C2-C3-O4-C5 177°; C3-O4-C5-N6 -2°; O4-C5-C7-O8 168°; C5-C7-O8-C9 -81°	0.20